One bond to hydrogen stretched or pressed, calculated positions (bohr) and forces (hartree/bohr, ±0.00018). Atoms in the order of the SMILES, hydrogens last

molecule,bond,relaxed length (bohr),length (bohr),"force on H, away from its neighbour (hartree/bohr)",energy above the relaxed shape (hartree)
O=[N+]([O-])/C=C/C=C\C=C/C1CCC1,C5–H15,2.042,1.878,0.0771,0.0058

O=[N+]([O-])/C=C/C=C\C=C/C1CCC1:

atom x y z Fx Fy Fz
O1 3.997 -8.152 -5.278 -0.0006 0.0009 -0.0003
N2 2.973 -7.233 -7.139 0.0004 -0.0006 -0.0004
O3 3.033 -8.144 -9.270 0.0000 0.0002 0.0007
C4 1.569 -4.900 -6.880 -0.0010 0.0009 -0.0014
C5 1.393 -3.745 -4.640 -0.0336 0.0307 -0.0575
C6 -0.003 -1.428 -4.308 -0.0009 0.0011 -0.0005
C7 -0.257 -0.170 -2.095 0.0004 -0.0007 -0.0009
C8 0.840 -0.898 0.301 -0.0001 0.0002 0.0001
C9 0.518 0.353 2.494 -0.0002 0.0003 0.0001
C10 -1.007 2.659 2.958 0.0000 -0.0006 0.0003
C11 0.242 4.883 4.403 0.0001 0.0001 0.0001
C12 -2.297 5.320 5.767 0.0000 -0.0004 0.0001
C13 -3.006 2.570 5.104 -0.0001 0.0005 -0.0005
H14 0.745 -4.286 -8.636 0.0001 -0.0002 -0.0001
H15 2.261 -4.552 -3.183 0.0354 -0.0324 0.0604
H16 -0.919 -0.661 -5.968 -0.0002 0.0002 0.0000
H17 -1.378 1.538 -2.129 -0.0001 0.0001 0.0000
H18 2.016 -2.570 0.338 0.0002 -0.0005 -0.0002
H19 1.460 -0.401 4.153 0.0001 -0.0001 0.0002
H20 -1.886 3.368 1.239 -0.0002 0.0003 -0.0003
H21 1.674 4.177 5.705 -0.0001 -0.0001 0.0000
H22 1.042 6.413 3.288 0.0001 0.0000 -0.0001
H23 -2.251 5.852 7.750 0.0001 0.0000 0.0000
H24 -3.473 6.658 4.739 -0.0001 0.0002 -0.0001
H25 -2.408 1.269 6.584 0.0001 -0.0001 0.0002
H26 -4.948 2.149 4.576 0.0001 -0.0001 0.0001